## Computed tautomeric equilibria (isolated molecules, 298.15 K, ±0.4 kcal/mol)

tautomer A: tautomer B, ΔH (A to B) (kcal/mol), ΔG (A to B) (kcal/mol)
C=CC(=N)C(O)OCC: C=CC(N)C(=O)OCC, -16.7, -17.2
C=CC(N)=C(O)OCC: C=CC(N)C(=O)OCC, -16.0, -16.9
C=CCOC(O)C(C)=N: C=CCOC(=O)C(C)N, -17.4, -17.6
C=CCOC(O)C(=C)N: C=CCOC(=O)C(C)N, -22.4, -23.1
C=CCOC(O)=C(C)N: C=CCOC(=O)C(C)N, -23.0, -23.2
C=CCOC(O)C(N)=O: C=CCOC(=O)C(N)O, 2.7, 2.4
C=CCOC(O)C(=N)O: C=CCOC(=O)C(N)O, -12.7, -12.6
C=CCOC(O)=C(N)O: C=CCOC(=O)C(N)O, -26.2, -26.0
CC(=N)C(O)OCBr: CC(N)C(=O)OCBr, -13.7, -13.9
C=C(N)C(O)OCBr: CC(N)C(=O)OCBr, -21.0, -21.5
CC(N)=C(O)OCBr: CC(N)C(=O)OCBr, -20.3, -20.5
C=C(N)C(O)OCC#N: CC(N)C(=O)OCC#N, -20.3, -21.0
CC(N)=C(O)OCC#N: CC(N)C(=O)OCC#N, -21.2, -21.5
CC(=N)C(O)OCC#N: CC(N)C(=O)OCC#N, -14.8, -15.1
C=C(N)C(O)OCCO: CC(N)C(=O)OCCO, -22.9, -23.1
CC(N)=C(O)OCCO: CC(N)C(=O)OCCO, -22.9, -23.4
CC(=N)C(O)OCCO: CC(N)C(=O)OCCO, -17.3, -17.0
CC(=N)C(O)OCO: CC(N)C(=O)OCO, -18.1, -17.8
CC(N)=C(O)OCO: CC(N)C(=O)OCO, -22.7, -22.8
C=C(N)C(O)OCO: CC(N)C(=O)OCO, -22.3, -22.8
CC(N)=C(O)OCS: CC(N)C(=O)OCS, -25.0, -24.8
CC(=N)C(O)OCS: CC(N)C(=O)OCS, -16.6, -16.5
C=C(N)C(O)OCS: CC(N)C(=O)OCS, -22.1, -22.5